Bond dissociation enthalpies (computed, isolated molecules, 298.15 K, some bonds left out, from a machine-learned potential, ±0.4 kcal/mol)

**OOCC=CC1CO1**

bond	radicals formed	bond dissociation enthalpy (kcal/mol)
O-O	hydroxyl radical, [OH] + [O]CC=CC1CO1	44.1
C-O	[O]O + [CH2]C=CC1CO1	53.8
C-C	[CH]=CCOO + [CH]1CO1	108.0
O-H	[O]OCC=CC1CO1 + hydrogen atom, [H]	85.9
C-H	OOC[C]=CC1CO1 + hydrogen atom, [H]	109.3
C-H	OOCC=[C]C1CO1 + hydrogen atom, [H]	107.0
C-H	OOCC=C[C]1CO1 + hydrogen atom, [H]	92.6
C-H	OOCC=CC1[CH]O1 + hydrogen atom, [H]	104.2

**OOCC=CCF**

bond	radicals formed	bond dissociation enthalpy (kcal/mol)
O-O	hydroxyl radical, [OH] + [O]CC=CCF	44.0
C-O	[O]O + [CH2]C=CCF	55.1
C-C	[CH]=CCOO + [CH2]F	102.7
C-F	[CH2]C=CCOO + fluorine atom, [F]	97.0
O-H	[O]OCC=CCF + hydrogen atom, [H]	86.1
C-H	OOC[C]=CCF + hydrogen atom, [H]	109.1
C-H	OOCC=[C]CF + hydrogen atom, [H]	109.7
C-H	OOCC=C[CH]F + hydrogen atom, [H]	84.2

**OOCC=CCl**

bond	radicals formed	bond dissociation enthalpy (kcal/mol)
O-O	hydroxyl radical, [OH] + [O]CC=CCl	44.5
C-O	[O]O + [CH2]C=CCl	53.3
C-Cl	[CH]=CCOO + chlorine atom, [Cl]	95.3
O-H	[O]OCC=CCl + hydrogen atom, [H]	86.2
C-H	OOC[C]=CCl + hydrogen atom, [H]	109.3
C-H	OOCC=[C]Cl + hydrogen atom, [H]	108.9